Conformers of NC(=O)c1cc(O)c(Br)o1, computed (isolated molecules, atoms numbered as in the SMILES, hydrogens last, from a machine-learned potential, ±0.004 eV)

conformer: shape, energy above the lowest (eV)
- 1: H11-N1-C2-O3 -2°; N1-C2-C4-C5 179°; C5-C6-O7-H14 -179°, 0.000
- 2: H11-N1-C2-O3 177°; N1-C2-C4-C5 -179°; C5-C6-O7-H14 1°, 0.064
- 3: H11-N1-C2-O3 -10°; N1-C2-C4-C5 11°; C5-C6-O7-H14 180°, 0.152